Reaction enthalpies from bond strengths, calculated (gas phase, 298.15 K, bond dissociation enthalpies in kJ/mol, ±2 kJ/mol):

Cc1cc2cccc(F)c2[nH]1 + ammonia (N) -> Cc1cc2cccc(N)c2[nH]1 + hydrogen fluoride (F): ΔH -26 kJ/mol
  broken: C-F in Cc1cc2cccc(F)c2[nH]1 528, N-H in ammonia (N) 449
  formed: C-N in Cc1cc2cccc(N)c2[nH]1 433, F-H in hydrogen fluoride (F) 570

Cc1cc2cccc(N(C)C)c2[nH]1 + water (O) -> methanol (CO) + CN(C)c1cccc2cc[nH]c12: ΔH 79 kJ/mol
  broken: C-C in Cc1cc2cccc(N(C)C)c2[nH]1 465, O-H in water (O) 496
  formed: C-O in methanol (CO) 384, C-H in CN(C)c1cccc2cc[nH]c12 498